**Enthalpies of isomers, computed (gas phase, 298.15 K, from a machine-learned potential, ±1 kJ/mol)**

**C6H9NO**

isomer                              ΔH relative to the lowest isomer listed (kJ/mol)
CC#C[C@@H]1C[N@@]1OC                436.7
C=C[C@@H]1N[C@H]1[C@H]1CO1          277.1
C#CC/C(=N\C)OC                      234.5
C#CC/C=C(\O)CN                      214.8
CC#CCC(=O)CN                        165.3
N#CCCC[C@@H]1CO1                    130.2
C=C/C=N/CC(C)=O                     105.7
2-dimethylaminofuran, CN(C)c1ccco1  101.8
C=C[C@@H]1C[C@H]1C(N)=O             64.2
CCc1cocc1N                          64.2
C=C(C)/C=N/C(C)=O                   55.9
C=C[C@@H]1CCC(=O)N1                 0.0

**C10H16BrFNOPS**

isomer                                ΔH relative to the lowest isomer listed (kJ/mol)
CSc1c(F)oc(N[C@@H](C)[P@@](C)CBr)c1C  5.6
CSc1c(F)oc(N[C@@H](C)[P@](C)CBr)c1C   0.0

**C11H16**

isomer                      ΔH relative to the lowest isomer listed (kJ/mol)
C#C[C@H]1CC[C@@H](CC=C)CC1  0.9
C#C[C@H]1CC[C@H](CC=C)CC1   0.0

**C12H14Si**

isomer                               ΔH relative to the lowest isomer listed (kJ/mol)
[SiH3][C@H]1C=C[C@H](c2ccccc2)C=C1   0.3
[SiH3][C@H]1C=C[C@@H](c2ccccc2)C=C1  0.0